## Computed geometry and vibrations (gas phase, Å, at the energy minimum)

### O=C(N[C@H]1SCC[C@H](O)CN1B(O)O)c1ccccc1, C12H17BN2O4S

37
O=C(N[C@H]1SCC[C@H](O)CN1B(O)O)c1ccccc1 C12H17BN2O4S
C 0.348 -4.450 -1.403
H -0.523 -2.497 -1.423
N 0.592 -0.246 -0.744
C -2.458 2.040 0.678
H -3.184 3.359 -0.825
H -1.449 0.172 0.344
C 1.353 -2.520 -0.359
C -2.242 2.863 -0.588
H 2.407 3.332 2.008
C 2.405 -3.318 0.088
O -2.713 2.902 1.775
H 1.695 1.505 -0.483
O 0.027 2.724 2.774
B 0.715 2.385 1.621
S 0.024 2.021 -2.042
O 2.069 -0.648 0.923
C -1.315 1.065 0.953
H -1.380 0.749 1.994
H -2.164 1.024 -1.759
C 0.654 1.193 -0.542
H -1.513 3.646 -0.376
C 2.434 -4.671 -0.220
C 1.386 -1.069 0.007
H 1.427 -6.293 -1.205
H 3.256 -5.283 0.123
H -3.365 1.440 0.559
C -1.773 2.042 -1.789
H -1.876 3.065 2.224
C 1.406 -5.239 -0.968
O 1.984 2.808 1.330
N 0.018 1.586 0.685
H 0.533 3.224 3.413
H 0.300 -0.557 -1.654
H -0.459 -4.891 -1.972
H 3.185 -2.857 0.676
H -2.127 2.487 -2.718
C 0.321 -3.093 -1.102

Frequencies (harmonic, cm-1): 27, 30, 35, 58, 74, 87, 106, 144, 167, 172, 194, 236, 263, 267, 280, 306, 311, 335, 396, 408, 410, 417, 421, 451, 455, 473, 493, 499, 525, 596, 625, 629, 655, 672, 690, 702, 720, 761, 772, 809, 817, 864, 918, 923, 945, 948, 952, 970, 996, 1013, 1014, 1018, 1046, 1053, 1063, 1094, 1101, 1106, 1143, 1164, 1175, 1199, 1203, 1211, 1221, 1264, 1301, 1307, 1320, 1321, 1331, 1351, 1355, 1372, 1404, 1406, 1422, 1463, 1470, 1477, 1486, 1490, 1501, 1527, 1536, 1630, 1652, 1737, 3024, 3043, 3050, 3063, 3098, 3101, 3103, 3110, 3179, 3187, 3197, 3207, 3214, 3635, 3770, 3905, 3916
Zero-point energy: 186.9 kcal/mol
Entropy at 298.15 K (vibrations below 60 cm^-1 counted as 60): 592.4 J/(mol K)
Rotational constants (GHz): 0.540, 0.177, 0.162

### O=C(N[C@H]1SCC[C@@H](O)CN1B(O)O)c1ccccc1, C12H17BN2O4S

37
O=C(N[C@H]1SCC[C@@H](O)CN1B(O)O)c1ccccc1 C12H17BN2O4S
H 1.217 0.893 3.353
C -4.345 0.174 -3.334
H -5.413 0.025 -3.397
C -2.314 0.196 -2.035
O 1.246 2.142 -0.350
H 2.001 -2.152 4.700
H -4.131 0.658 -5.416
C -1.678 -0.005 -0.699
H -1.689 1.018 -5.264
O 1.811 2.535 1.898
H -0.529 0.741 -3.123
H -0.230 -0.101 3.153
H 1.082 -2.053 2.645
C 3.099 -0.987 0.944
H 3.572 -0.351 2.942
H 0.101 -0.557 -1.551
H 3.180 0.060 0.665
H 3.495 -2.098 2.746
N -0.304 -0.180 -0.708
O 1.660 -1.286 4.471
H -0.372 -1.234 1.072
C -1.595 0.559 -3.173
H -4.234 -0.252 -1.222
N 0.747 0.449 1.379
C -3.623 0.530 -4.470
B 1.258 1.713 0.950
H 2.061 3.374 1.508
C 0.785 0.071 2.787
C 1.607 -1.184 3.054
H 0.716 1.551 -0.892
C -2.250 0.727 -4.388
S 1.744 -1.723 -0.001
C 0.337 -0.615 0.522
O -2.312 -0.006 0.336
C -3.694 0.014 -2.119
H 3.983 -1.490 0.554
C 3.014 -1.158 2.465

Frequencies (harmonic, cm-1): 28, 31, 38, 54, 60, 92, 96, 142, 147, 175, 213, 234, 242, 272, 303, 320, 325, 344, 352, 401, 408, 411, 430, 453, 488, 504, 518, 550, 562, 624, 648, 656, 672, 696, 698, 704, 723, 745, 759, 788, 817, 863, 901, 920, 925, 948, 997, 1013, 1015, 1017, 1019, 1040, 1049, 1070, 1088, 1095, 1105, 1128, 1142, 1164, 1176, 1201, 1204, 1220, 1228, 1243, 1282, 1293, 1306, 1325, 1332, 1350, 1353, 1378, 1405, 1412, 1433, 1458, 1470, 1474, 1488, 1492, 1506, 1523, 1534, 1631, 1652, 1754, 3017, 3029, 3038, 3062, 3072, 3082, 3129, 3145, 3178, 3188, 3199, 3209, 3215, 3585, 3798, 3845, 3881
Zero-point energy: 187.3 kcal/mol
Entropy at 298.15 K (vibrations below 60 cm^-1 counted as 60): 591.9 J/(mol K)
Rotational constants (GHz): 0.656, 0.158, 0.156

### O=C(N[C@H]1SCC[C@H]1Cl)O[C@@H]1CN[C@H]2COCCCC[C@H]2C1, C15H25ClN2O3S

47
O=C(N[C@H]1SCC[C@H]1Cl)O[C@@H]1CN[C@H]2COCCCC[C@H]2C1 C15H25ClN2O3S
H -1.942 1.985 -0.976
H -5.672 1.585 -2.042
C -4.786 2.751 -0.513
H 0.288 0.709 -0.396
H 4.622 -3.626 -0.500
S 5.733 -1.791 1.678
H -0.257 0.089 2.525
H -3.406 1.916 -2.868
H -1.525 0.598 -1.947
H 7.452 -2.896 0.392
H -5.753 2.915 -0.022
O 1.147 -0.889 0.579
N -1.405 1.597 1.673
H 6.082 -3.577 -1.491
N 3.316 -1.320 0.563
H -3.743 0.214 -2.652
O 2.594 0.789 0.081
H -3.276 -0.581 -0.188
C -2.412 0.079 -0.052
H -4.715 1.135 1.285
C -1.172 -0.814 0.077
C -3.800 1.721 1.401
H 4.821 0.035 0.374
C -0.185 0.805 1.701
Cl 4.226 -1.395 -2.323
C -4.844 1.476 -1.337
H 3.014 -2.234 0.848
H -4.590 3.607 -1.160
H 6.352 -4.060 1.147
C -3.572 1.147 -2.110
H -1.306 2.393 1.056
H -5.115 0.635 -0.695
C 5.568 -3.106 -0.655
H -1.317 -1.550 0.873
H -2.703 0.052 2.066
H 6.223 -1.119 -1.149
C 4.707 -1.045 0.365
C -2.293 1.001 -1.281
C 2.370 -0.361 0.377
C 6.409 -3.116 0.613
C 5.294 -1.640 -0.923
O -3.750 2.776 0.454
H -3.803 2.167 2.397
H 0.663 1.459 1.896
H -0.997 -1.360 -0.851
C 0.043 0.023 0.415
C -2.581 0.822 1.293

Frequencies (harmonic, cm-1): 12, 17, 35, 44, 59, 72, 102, 121, 130, 170, 185, 191, 212, 231, 239, 269, 275, 306, 315, 328, 343, 360, 374, 380, 395, 418, 450, 467, 498, 521, 543, 558, 625, 676, 696, 702, 724, 767, 773, 783, 791, 804, 835, 844, 854, 884, 892, 922, 932, 940, 952, 971, 978, 991, 999, 1017, 1026, 1060, 1066, 1072, 1088, 1103, 1114, 1128, 1136, 1150, 1153, 1169, 1176, 1183, 1209, 1220, 1225, 1238, 1255, 1260, 1272, 1273, 1285, 1300, 1305, 1320, 1324, 1330, 1336, 1342, 1352, 1359, 1365, 1380, 1387, 1390, 1398, 1405, 1411, 1419, 1422, 1423, 1481, 1483, 1491, 1493, 1496, 1500, 1506, 1508, 1510, 1515, 1542, 1786, 2991, 2992, 3011, 3018, 3023, 3029, 3032, 3033, 3042, 3056, 3057, 3072, 3072, 3075, 3084, 3091, 3092, 3093, 3099, 3112, 3121, 3130, 3136, 3524, 3659
Zero-point energy: 254.1 kcal/mol
Entropy at 298.15 K (vibrations below 60 cm^-1 counted as 60): 631.9 J/(mol K)
Rotational constants (GHz): 0.653, 0.085, 0.080

### O=C(N[C@H]1SCC[C@H]1Cl)O[C@@H]1CN[C@H]2COCCCC[C@@H]2C1, C15H25ClN2O3S

47
O=C(N[C@H]1SCC[C@H]1Cl)O[C@@H]1CN[C@H]2COCCCC[C@@H]2C1 C15H25ClN2O3S
H -3.465 -0.350 1.636
H -2.516 3.743 1.886
C 2.396 -0.639 -0.291
H 7.116 -4.055 -1.274
H 6.717 -1.797 -2.034
C -5.245 0.870 1.537
H 5.574 -4.627 -1.942
S 5.260 -3.351 0.081
C 4.605 -1.959 -2.132
C -1.914 1.922 0.951
C -4.690 2.200 2.011
H 2.560 -2.652 -0.066
H 1.437 1.674 1.124
C 6.085 -3.783 -1.484
C 0.263 0.346 -0.101
H -6.035 1.076 0.811
H -4.239 1.210 -0.816
H 6.162 -2.763 -3.411
C 4.435 -1.876 -0.609
O 1.105 -0.816 0.040
H 0.555 0.871 -1.013
H -3.538 -0.363 -1.122
H -5.721 0.382 2.392
H -4.757 -1.013 0.680
H 0.253 0.703 2.006
H -3.923 2.051 2.777
C -3.590 0.448 -0.391
H -2.542 3.799 0.118
H -2.098 1.344 1.862
C -1.160 -0.154 -0.202
O -4.165 2.945 0.921
C 5.985 -2.539 -2.360
H -1.949 1.594 -1.154
C -4.232 -0.083 0.903
H 4.459 -0.981 -2.582
N 3.091 -1.798 -0.115
C -2.162 1.003 -0.254
N -0.527 2.375 1.048
H -0.312 2.973 0.257
Cl 3.360 -3.026 -2.851
H -1.369 -0.784 0.669
C 0.425 1.275 1.091
H 4.954 -0.977 -0.282
C -2.776 3.177 0.985
H -1.268 -0.782 -1.088
H -5.490 2.791 2.462
O 2.885 0.401 -0.674

Frequencies (harmonic, cm-1): 15, 21, 31, 52, 65, 83, 104, 117, 141, 154, 191, 204, 209, 229, 242, 255, 272, 287, 311, 332, 344, 354, 393, 398, 433, 450, 476, 489, 508, 520, 558, 568, 590, 604, 637, 694, 713, 754, 765, 792, 798, 826, 833, 845, 861, 879, 894, 926, 936, 944, 958, 962, 987, 1006, 1022, 1030, 1055, 1062, 1066, 1075, 1082, 1106, 1128, 1144, 1155, 1156, 1166, 1167, 1179, 1194, 1205, 1211, 1224, 1235, 1256, 1264, 1279, 1286, 1289, 1301, 1309, 1311, 1311, 1320, 1336, 1342, 1354, 1356, 1363, 1369, 1386, 1395, 1398, 1403, 1409, 1416, 1417, 1424, 1480, 1480, 1490, 1495, 1498, 1499, 1503, 1505, 1508, 1521, 1530, 1772, 2988, 3009, 3015, 3022, 3023, 3025, 3030, 3034, 3036, 3049, 3062, 3063, 3070, 3072, 3079, 3083, 3083, 3086, 3104, 3116, 3117, 3129, 3143, 3489, 3625
Zero-point energy: 254.2 kcal/mol
Entropy at 298.15 K (vibrations below 60 cm^-1 counted as 60): 629.2 J/(mol K)
Rotational constants (GHz): 0.721, 0.078, 0.076

### O=C(N[C@H]1c2nocc2[C@H](CC(F)F)[C@H]1Br)c1ccccc1, C15H13BrF2N2O2

35
O=C(N[C@H]1c2nocc2[C@H](CC(F)F)[C@H]1Br)c1ccccc1 C15H13BrF2N2O2
H 3.397 0.077 1.199
H 1.541 1.979 2.720
C 2.478 1.735 2.218
H -2.876 -1.791 -1.117
H -3.222 0.570 -5.447
C 2.395 0.385 1.496
N -0.874 -0.357 -0.271
C -2.197 -0.113 -2.290
H -0.370 1.065 1.115
C 1.747 -1.589 3.266
C 1.667 -0.670 2.279
C -2.313 0.557 -3.507
C -3.858 -1.119 -4.284
H 2.512 -1.901 3.955
Br 2.086 -0.816 -1.083
H 4.570 1.577 2.817
C -1.297 0.481 -1.260
C 1.490 0.487 0.237
N -0.339 -1.735 2.433
H -0.934 -1.351 -0.399
H -4.324 -2.684 -2.889
C 0.343 -0.816 1.816
C -3.754 -1.783 -3.067
C -2.924 -1.283 -2.071
C -3.138 0.052 -4.503
O 0.568 -2.241 3.376
O -0.957 1.654 -1.280
H -1.753 1.469 -3.649
H 1.536 1.446 -0.267
F 3.610 2.971 3.857
F 3.372 0.827 4.208
C 0.045 0.138 0.707
H -4.505 -1.509 -5.057
H 2.695 2.527 1.500
C 3.582 1.762 3.241

Frequencies (harmonic, cm-1): 20, 25, 33, 40, 56, 63, 70, 98, 143, 154, 160, 168, 200, 232, 255, 266, 320, 333, 409, 412, 455, 468, 476, 490, 538, 562, 585, 599, 625, 632, 652, 700, 710, 714, 722, 741, 809, 822, 853, 864, 882, 906, 913, 949, 957, 991, 995, 996, 1013, 1018, 1040, 1048, 1097, 1099, 1111, 1117, 1124, 1145, 1162, 1176, 1191, 1199, 1214, 1231, 1248, 1257, 1286, 1296, 1314, 1331, 1341, 1354, 1374, 1376, 1405, 1442, 1458, 1481, 1482, 1521, 1546, 1569, 1630, 1653, 1673, 1727, 3036, 3055, 3079, 3083, 3115, 3154, 3181, 3188, 3198, 3208, 3214, 3282, 3641
Zero-point energy: 164.8 kcal/mol
Entropy at 298.15 K (vibrations below 60 cm^-1 counted as 60): 610.2 J/(mol K)
Rotational constants (GHz): 0.450, 0.117, 0.112

### O=C(N[C@H]1c2nocc2[C@H](CC(F)F)[C@@H]1Br)c1ccccc1, C15H13BrF2N2O2

35
O=C(N[C@H]1c2nocc2[C@H](CC(F)F)[C@@H]1Br)c1ccccc1 C15H13BrF2N2O2
H -2.885 -2.134 -2.594
C -1.916 -2.383 -2.164
H 4.636 1.333 1.651
H -2.198 1.344 0.578
N -1.397 2.383 -2.073
C 2.689 1.310 4.425
C 3.833 1.419 3.640
H 4.790 1.617 4.102
H 0.520 1.491 0.086
C -1.280 0.124 -2.335
C -1.407 1.232 -1.468
C 0.016 0.637 1.879
H -1.095 0.336 -4.560
H 2.755 1.427 5.498
H -2.085 -3.137 -1.393
C -1.476 0.807 -0.034
O -0.902 0.199 2.552
F -0.834 -2.141 -4.250
N -0.145 0.893 0.545
H -1.616 -1.284 0.648
C -1.197 0.699 -3.555
C -1.889 -0.679 -0.209
Br -3.839 -0.728 -0.277
C -1.071 -3.020 -3.232
C 1.369 0.909 2.449
C -1.266 -1.153 -1.547
C 1.462 1.049 3.833
H -0.227 -1.404 -1.310
C 3.747 1.264 2.261
H 0.562 0.948 4.422
H 2.471 0.866 0.594
F 0.146 -3.372 -2.735
H -1.522 -3.910 -3.666
C 2.517 1.012 1.664
O -1.266 2.045 -3.425

Frequencies (harmonic, cm-1): 21, 29, 36, 43, 57, 74, 101, 107, 130, 150, 156, 161, 184, 235, 264, 292, 313, 386, 401, 410, 450, 464, 474, 498, 523, 541, 594, 615, 625, 643, 678, 701, 719, 730, 739, 759, 814, 824, 856, 864, 888, 913, 924, 934, 949, 966, 984, 997, 1014, 1018, 1023, 1048, 1073, 1092, 1105, 1108, 1117, 1150, 1165, 1174, 1176, 1201, 1211, 1223, 1246, 1269, 1290, 1292, 1320, 1333, 1352, 1361, 1364, 1401, 1411, 1422, 1444, 1473, 1480, 1510, 1540, 1560, 1630, 1652, 1672, 1732, 3029, 3064, 3107, 3109, 3122, 3161, 3179, 3189, 3199, 3209, 3215, 3291, 3632
Zero-point energy: 164.9 kcal/mol
Entropy at 298.15 K (vibrations below 60 cm^-1 counted as 60): 606.1 J/(mol K)
Rotational constants (GHz): 0.316, 0.131, 0.119